A distorted molecule: calculated positions (Å), relaxed positions (Å), forces (kJ/mol/Å, ±0.9) and work on the way back, half of force times distance (kJ/mol); atoms in the order of the SMILES, hydrogens last

CS[C@@H]1CC[C@@H](NC(C)=O)C1=O

25
positions, relaxed positions, forces, work
C 0.264 -3.953 -0.760 0.264 -3.953 -0.760 8.0 -204.4 110.4 0.0
S 1.405 -2.885 0.134 1.405 -2.885 0.134 0.1 -8.7 3.4 0.0
C 1.224 -1.352 -0.808 1.224 -1.352 -0.808 -0.8 1.9 -1.2 0.0
C 2.224 -0.295 -0.302 2.224 -0.295 -0.302 -2.4 1.1 0.9 0.0
C 1.401 0.994 -0.145 1.401 0.994 -0.145 0.2 -0.2 -0.8 0.0
C 0.053 0.470 0.350 0.053 0.470 0.350 1.1 -1.0 -0.2 0.0
N -1.079 1.342 0.257 -1.079 1.342 0.257 1.9 -0.5 0.8 0.0
C -1.245 2.354 1.150 -1.245 2.354 1.150 -4.3 1.3 -1.4 0.0
C -2.542 3.117 1.046 -2.542 3.117 1.046 2.0 1.5 -0.8 0.0
O -0.386 2.635 1.967 -0.386 2.635 1.967 2.6 0.4 2.1 0.0
C -0.138 -0.741 -0.542 -0.138 -0.741 -0.542 -3.4 0.4 0.2 0.0
O -1.190 -1.084 -1.028 -1.190 -1.084 -1.028 2.5 -0.3 0.1 0.0
H -0.745 -3.551 -0.734 -0.745 -3.551 -0.734 -1.3 -7.7 4.7 0.0
H 0.290 -5.012 -0.206 0.287 -4.916 -0.257 -6.3 228.6 -120.8 14.1
H 0.589 -4.079 -1.791 0.589 -4.079 -1.791 0.7 -8.7 4.3 0.0
H 1.328 -1.567 -1.872 1.328 -1.567 -1.872 -0.1 -0.3 -1.1 0.0
H 2.619 -0.596 0.670 2.619 -0.596 0.670 0.6 -0.7 1.3 0.0
H 3.067 -0.181 -0.976 3.067 -0.181 -0.976 1.5 -0.1 -1.4 0.0
H 1.840 1.707 0.546 1.840 1.707 0.546 0.0 -0.1 0.0 0.0
H 1.259 1.484 -1.111 1.259 1.484 -1.111 -0.2 -0.4 0.2 0.0
H 0.184 0.122 1.382 0.184 0.122 1.382 -0.1 0.3 -0.1 0.0
H -1.858 1.009 -0.288 -1.858 1.009 -0.288 -1.3 -0.6 -0.7 0.0
H -2.314 4.154 0.809 -2.314 4.154 0.809 -0.4 -1.6 0.4 0.0
H -3.032 3.097 2.016 -3.032 3.097 2.016 -0.2 -0.2 0.6 0.0
H -3.213 2.716 0.290 -3.213 2.716 0.290 -0.3 -0.2 -0.5 0.0

Sum of the work: 14.1 kJ/mol. Energy above the relaxed shape: 15.5 kJ/mol